Computed bond strengths (isolated molecules, 298.15 K, from a machine-learned potential, ±0.5 kcal/mol):

**Cc1cccc(C(=O)NCN(C)C)c1**

| bond | radicals formed | bond dissociation enthalpy (kcal/mol) |
| --- | --- | --- |
| C-H | Cc1[c]ccc(C(=O)NCN(C)C)c1 + hydrogen atom, [H] | 112.7 |
| C-H | Cc1c[c]cc(C(=O)NCN(C)C)c1 + hydrogen atom, [H] | 112.7 |
| C-H | Cc1cc[c]c(C(=O)NCN(C)C)c1 + hydrogen atom, [H] | 110.9 |
| C-H | Cc1[c]c(C(=O)NCN(C)C)ccc1 + hydrogen atom, [H] | 110.6 |
| N-H | Cc1cccc(C(=O)[N]CN(C)C)c1 + hydrogen atom, [H] | 106.1 |
| C-C | methyl radical, [CH3] + CN(C)CNC(=O)c1c[c]ccc1 | 103.5 |
| C-C | Cc1c[c]ccc1 + CN(C)CN[C]=O | 100.6 |
| C-N | Cc1cccc([C]=O)c1 + CN(C)C[NH] | 96.6 |
| C-H | Cc1cccc(C(=O)N[CH]N(C)C)c1 + hydrogen atom, [H] | 92.8 |
| C-H | [CH2]N(C)CNC(=O)c1cccc(C)c1 + hydrogen atom, [H] | 92.0 |
| C-H | [CH2]c1cccc(C(=O)NCN(C)C)c1 + hydrogen atom, [H] | 89.8 |
| C-N | Cc1cccc(C([NH])=O)c1 + [CH2]N(C)C | 88.9 |
| C-N | C[N]CNC(=O)c1cccc(C)c1 + methyl radical, [CH3] | 79.6 |
| C-N | [CH2]NC(=O)c1cccc(C)c1 + C[N]C | 75.5 |

**Cc1cccc(C(=O)NCN)c1**

| bond | radicals formed | bond dissociation enthalpy (kcal/mol) |
| --- | --- | --- |
| C-H | Cc1[c]ccc(C(=O)NCN)c1 + hydrogen atom, [H] | 112.7 |
| C-H | Cc1c[c]cc(C(=O)NCN)c1 + hydrogen atom, [H] | 112.7 |
| C-H | Cc1cc[c]c(C(=O)NCN)c1 + hydrogen atom, [H] | 111.1 |
| C-H | Cc1[c]c(C(=O)NCN)ccc1 + hydrogen atom, [H] | 110.7 |
| N-H | Cc1cccc(C(=O)[N]CN)c1 + hydrogen atom, [H] | 106.7 |
| C-C | methyl radical, [CH3] + NCNC(=O)c1c[c]ccc1 | 103.6 |
| N-H | Cc1cccc(C(=O)NC[NH])c1 + hydrogen atom, [H] | 101.9 |
| C-C | Cc1c[c]ccc1 + NCN[C]=O | 101.2 |
| C-N | Cc1cccc([C]=O)c1 + [NH]CN | 96.4 |
| C-H | Cc1cccc(C(=O)N[CH]N)c1 + hydrogen atom, [H] | 93.3 |
| C-N | Cc1cccc(C([NH])=O)c1 + [CH2]N | 91.0 |
| C-H | [CH2]c1cccc(C(=O)NCN)c1 + hydrogen atom, [H] | 89.9 |
| C-N | [CH2]NC(=O)c1cccc(C)c1 + amino radical, [NH2] | 82.7 |

**Cc1cccc(C(=O)NCO)c1**

| bond | radicals formed | bond dissociation enthalpy (kcal/mol) |
| --- | --- | --- |
| C-H | Cc1c[c]cc(C(=O)NCO)c1 + hydrogen atom, [H] | 112.8 |
| C-H | Cc1[c]ccc(C(=O)NCO)c1 + hydrogen atom, [H] | 112.7 |
| C-H | Cc1cc[c]c(C(=O)NCO)c1 + hydrogen atom, [H] | 111.5 |
| C-H | Cc1[c]c(C(=O)NCO)ccc1 + hydrogen atom, [H] | 111.2 |
| O-H | Cc1cccc(C(=O)NC[O])c1 + hydrogen atom, [H] | 108.1 |
| N-H | Cc1cccc(C(=O)[N]CO)c1 + hydrogen atom, [H] | 107.4 |
| C-C | methyl radical, [CH3] + O=C(NCO)c1c[c]ccc1 | 103.7 |
| C-C | Cc1c[c]ccc1 + O=[C]NCO | 102.8 |
| C-N | Cc1cccc([C]=O)c1 + [NH]CO | 97.5 |
| C-N | Cc1cccc(C([NH])=O)c1 + [CH2]O | 96.9 |
| C-O | [CH2]NC(=O)c1cccc(C)c1 + hydroxyl radical, [OH] | 92.9 |
| C-H | Cc1cccc(C(=O)N[CH]O)c1 + hydrogen atom, [H] | 92.6 |
| C-H | [CH2]c1cccc(C(=O)NCO)c1 + hydrogen atom, [H] | 90.0 |